Reaction energies (computed, isolated molecules, 298.15 K, ±0.7 kcal/mol)

reaction: type | heat of reaction (kcal/mol) | Gibbs energy of reaction (kcal/mol)
CO + COCC(C)CC(=O)O ⇌ COCC(C)CC(=O)OC + O: reverse of the hydrolysis of the C(=O)-O bond | -4.8 | -3.5
COC(=O)CC(C)COCCl + Cl ⇌ COCC(C)CC(=O)OC + ClCl: reverse of the chlorination of a saturated carbon | 32.3 | 31.5
CCC(=O)OC + CCCOC ⇌ COCC(C)CC(=O)OC + C: reverse of the exchange of groups with methane | -4.5 | -1.7
COCC(C)(Cl)CC(=O)OC + Cl ⇌ COCC(C)CC(=O)OC + ClCl: reverse of the chlorination of a saturated carbon | 31.5 | 30.4
COC(C)=O + COCC(C)C ⇌ COCC(C)CC(=O)OC + C: reverse of the exchange of groups with methane | -2.8 | 0.2
COC(=O)c1ccc(C(C)C)c(Cl)n1 + Cl ⇌ COC(=O)c1ccc(C(C)C)cn1 + ClCl: reverse of the chlorination of the aromatic ring | 30.5 | 29.5
CC(C)c1ccc(C(=O)O)nc1 + CO ⇌ COC(=O)c1ccc(C(C)C)cn1 + O: reverse of the hydrolysis of the C(=O)-O bond | -1.3 | -0.5
COC(=O)c1cc([N+](=O)[O-])c(C(C)C)cn1 + O ⇌ COC(=O)c1ccc(C(C)C)cn1 + O[N+](=O)[O-]: reverse of the nitration of the aromatic ring with nitric acid | 24.7 | 23.1
CC(C)c1ccc(C(=O)OCCl)nc1 + Cl ⇌ COC(=O)c1ccc(C(C)C)cn1 + ClCl: reverse of the chlorination of a saturated carbon | 28.1 | 27.2
COC(=O)c1ccc(C(C)(C)Cl)cn1 + Cl ⇌ COC(=O)c1ccc(C(C)C)cn1 + ClCl: reverse of the chlorination of a saturated carbon | 30.3 | 29.0
CC + CCc1ccc(C(=O)OC)nc1 ⇌ COC(=O)c1ccc(C(C)C)cn1 + C: reverse of the exchange of groups with methane | -3.9 | -2.7
COC(=O)c1ccc(C(C)C)c([N+](=O)[O-])n1 + O ⇌ COC(=O)c1ccc(C(C)C)cn1 + O[N+](=O)[O-]: reverse of the nitration of the aromatic ring with nitric acid | 26.7 | 25.3
COC(=O)c1ncc(C(C)C)cc1Cl + Cl ⇌ COC(=O)c1ccc(C(C)C)cn1 + ClCl: reverse of the chlorination of the aromatic ring | 24.1 | 23.6
CC(=O)O + N#CCC(O)Cc1ccc(N)cc1 ⇌ CC(=O)OC(CC#N)Cc1ccc(N)cc1 + O: reverse of the hydrolysis of the C(=O)-O bond | -3.1 | -1.3
CC(=O)OC(Cl)(CC#N)Cc1ccc(N)cc1 + Cl ⇌ CC(=O)OC(CC#N)Cc1ccc(N)cc1 + ClCl: reverse of the chlorination of a saturated carbon | 27.4 | 26.1
CC(=O)OC(CC#N)Cc1ccc(N)cc1[N+](=O)[O-] + O ⇌ CC(=O)OC(CC#N)Cc1ccc(N)cc1 + O[N+](=O)[O-]: reverse of the nitration of the aromatic ring with nitric acid | 28.6 | 26.4
CC(=O)OC(C)CC#N + Cc1ccc(N)cc1 ⇌ CC(=O)OC(CC#N)Cc1ccc(N)cc1 + C: reverse of the exchange of groups with methane | -4.5 | -1.1
CC(=O)OC(CC#N)Cc1ccc(N)cc1Cl + Cl ⇌ CC(=O)OC(CC#N)Cc1ccc(N)cc1 + ClCl: reverse of the chlorination of the aromatic ring | 30.2 | 29.2
CC(=O)OC(CC#N)Cc1ccc(N)c([N+](=O)[O-])c1 + O ⇌ CC(=O)OC(CC#N)Cc1ccc(N)cc1 + O[N+](=O)[O-]: reverse of the nitration of the aromatic ring with nitric acid | 31.8 | 29.9
CC(=O)OC(Cc1ccc(N)cc1)C(Cl)C#N + Cl ⇌ CC(=O)OC(CC#N)Cc1ccc(N)cc1 + ClCl: reverse of the chlorination of a saturated carbon | 22.5 | 21.8
CC(=O)OCCc1ccc(N)cc1 + CCC#N ⇌ CC(=O)OC(CC#N)Cc1ccc(N)cc1 + C: reverse of the exchange of groups with methane | -6.9 | -4.1
C1CCNCSCC1 ⇌ C1CC2CC2SCN1 + [H][H]: reverse of the opening of the three-membered ring with hydrogen | 31.2 | 23.0
ClC1CC2CC2SCN1 + Cl ⇌ C1CC2CC2SCN1 + ClCl: reverse of the chlorination of a saturated carbon | 36.3 | 35.7
CC1CCNCSC1 ⇌ C1CC2CC2SCN1 + [H][H]: reverse of the opening of the three-membered ring with hydrogen | 35.5 | 27.8
O=S1CNCCC2CC21 + O ⇌ C1CC2CC2SCN1 + OO: reverse of the oxidation of the sulfur atom with hydrogen peroxide | 49.9 | 48.4
ClC1NCCC2CC2S1 + Cl ⇌ C1CC2CC2SCN1 + ClCl: reverse of the chlorination of a saturated carbon | 32.9 | 32.2
O=C(Nc1c[nH]cn1)c1cccc(NCCl)c1 + Cl ⇌ CNc1cccc(C(=O)Nc2c[nH]cn2)c1 + ClCl: reverse of the chlorination of a saturated carbon | 32.1 | 31.2
CNc1cc(C(=O)Nc2c[nH]cn2)ccc1Cl + Cl ⇌ CNc1cccc(C(=O)Nc2c[nH]cn2)c1 + ClCl: reverse of the chlorination of the aromatic ring | 30.8 | 30.1
CNc1cccc(C)c1 + O=CNc1c[nH]cn1 ⇌ CNc1cccc(C(=O)Nc2c[nH]cn2)c1 + C: reverse of the exchange of groups with methane | -9.4 | -6.1
CNc1cccc(C(=O)Nc2c[nH]cn2)c1[N+](=O)[O-] + O ⇌ CNc1cccc(C(=O)Nc2c[nH]cn2)c1 + O[N+](=O)[O-]: reverse of the nitration of the aromatic ring with nitric acid | 26.4 | 24.4
CNc1ccc([N+](=O)[O-])c(C(=O)Nc2c[nH]cn2)c1 + O ⇌ CNc1cccc(C(=O)Nc2c[nH]cn2)c1 + O[N+](=O)[O-]: reverse of the nitration of the aromatic ring with nitric acid | 26.3 | 24.9
CNc1cccc(C(=O)O)c1 + Nc1c[nH]cn1 ⇌ CNc1cccc(C(=O)Nc2c[nH]cn2)c1 + O: reverse of the hydrolysis of the C(=O)-N bond | -5.9 | -3.7
CNc1cc(Cl)cc(C(=O)Nc2c[nH]cn2)c1 + Cl ⇌ CNc1cccc(C(=O)Nc2c[nH]cn2)c1 + ClCl: reverse of the chlorination of the aromatic ring | 29.4 | 28.9
C=CCC=CC=NCC(C)(O)OC ⇌ C=CCC=CC=NCC(C)=O + CO: reverse of the addition of methanol to the carbonyl group | 8.4 | -5.3
C=CCCC(Cl)C=NCC(C)=O ⇌ C=CCC=CC=NCC(C)=O + Cl: reverse of the addition of hydrogen chloride to the C=C bond | 10.9 | -0.2
C=CCC=CC=NCC(C)(O)C#N ⇌ C=CCC=CC=NCC(C)=O + C#N: reverse of the addition of hydrogen cyanide to the carbonyl group | 14.5 | 2.2
C=CCC=CC=NCC(=O)CCl + Cl ⇌ C=CCC=CC=NCC(C)=O + ClCl: reverse of the chlorination of a saturated carbon | 24.5 | 23.4
C=CCC=CC + C=NCC(C)=O ⇌ C=CCC=CC=NCC(C)=O + C: reverse of the exchange of groups with methane | -11.6 | -9.0
C=CCC=CC=NCC(C)O ⇌ C=CCC=CC=NCC(C)=O + [H][H]: reverse of the hydrogenation of the C=O bond | 14.2 | 4.8
CC(=O)CN=CC=CCC1CC=CCC1 ⇌ C=CCC=CC=NCC(C)=O + C=CC=C: reverse of the Diels-Alder reaction with 1,3-butadiene | 40.4 | 24.9
CC(=O)CN=CC=CCCCO ⇌ C=CCC=CC=NCC(C)=O + O: reverse of the addition of water to the C=C bond | 9.7 | -3.2
CCNS(=O)(=O)CN + 2 O ⇌ CCNS(=O)(=O)C[N+](=O)[O-] + 3 [H][H]: reverse of the reduction of the nitro group with hydrogen | 112.4 | 109.0
CC + CNS(=O)(=O)C[N+](=O)[O-] ⇌ CCNS(=O)(=O)C[N+](=O)[O-] + C: reverse of the exchange of groups with methane | -4.7 | -3.9
O=[N+]([O-])CS(=O)(=O)NCCCl + Cl ⇌ CCNS(=O)(=O)C[N+](=O)[O-] + ClCl: reverse of the chlorination of a saturated carbon | 27.4 | 26.6
CCNS(=O)(=O)C(Cl)[N+](=O)[O-] + Cl ⇌ CCNS(=O)(=O)C[N+](=O)[O-] + ClCl: reverse of the chlorination of a saturated carbon | 21.6 | 20.9
CCO[N+](=O)[O-] + FC(F)F ⇌ O=[N+]([O-])OCC(F)(F)F + C: reverse of the exchange of groups with methane | -1.4 | 0.2
OCC(F)(F)F + O[N+](=O)[O-] ⇌ O=[N+]([O-])OCC(F)(F)F + O: reverse of the hydrolysis of the nitrate | -0.9 | 0.3
O=[N+]([O-])OC(Cl)C(F)(F)F + Cl ⇌ O=[N+]([O-])OCC(F)(F)F + ClCl: reverse of the chlorination of a saturated carbon | 24.6 | 24.0
CC(F)(F)F + CO[N+](=O)[O-] ⇌ O=[N+]([O-])OCC(F)(F)F + C: reverse of the exchange of groups with methane | 3.9 | 5.1
CC(=O)O + OC1CO1 ⇌ CC(=O)OC1CO1 + O: reverse of the hydrolysis of the C(=O)-O bond | -0.1 | 1.0
CC(=O)OC1(Cl)CO1 + Cl ⇌ CC(=O)OC1CO1 + ClCl: reverse of the chlorination of a saturated carbon | 27.7 | 26.9
CC(=O)OC(O)CO ⇌ CC(=O)OC1CO1 + O: reverse of the opening of the epoxide with water | 28.9 | 17.8
CC + O=COC1CO1 ⇌ CC(=O)OC1CO1 + C: reverse of the exchange of groups with methane | -10.4 | -10.3
CC(=O)OC1OC1Cl + Cl ⇌ CC(=O)OC1CO1 + ClCl: reverse of the chlorination of a saturated carbon | 29.5 | 29.0
CC(=O)C(N)C(=O)NCCCCl ⇌ C=CCNC(=O)C(N)C(C)=O + Cl: reverse of the addition of hydrogen chloride to the C=C bond | 16.5 | 5.1
CC(=O)C(N)C(=O)NCCCBr ⇌ C=CCNC(=O)C(N)C(C)=O + Br: reverse of the addition of hydrogen bromide to the C=C bond | 17.2 | 5.9
C=CCNC(=O)C(N)C(C)O ⇌ C=CCNC(=O)C(N)C(C)=O + [H][H]: reverse of the hydrogenation of the C=O bond | 14.1 | 4.2
CCCNC(=O)C(N)C(C)=O ⇌ C=CCNC(=O)C(N)C(C)=O + [H][H]: reverse of the hydrogenation of the C=C bond | 31.2 | 22.1
C=CC(Cl)NC(=O)C(N)C(C)=O + Cl ⇌ C=CCNC(=O)C(N)C(C)=O + ClCl: reverse of the chlorination of a saturated carbon | 30.3 | 29.2
C=CCNC(=O)C(N)C(C)(O)OC ⇌ C=CCNC(=O)C(N)C(C)=O + CO: reverse of the addition of methanol to the carbonyl group | 12.8 | -2.1
CC(=O)C(N)C(=O)NCC1CC=CCC1 ⇌ C=CCNC(=O)C(N)C(C)=O + C=CC=C: reverse of the Diels-Alder reaction with 1,3-butadiene | 40.8 | 25.3
C=CCNC(=O)CN + CC(C)=O ⇌ C=CCNC(=O)C(N)C(C)=O + C: reverse of the exchange of groups with methane | -6.2 | -3.4
C#CC1CCC(=O)C(CO)C1 ⇌ C#CC1CCC(=O)C(C=O)C1 + [H][H]: reverse of the hydrogenation of the C=O bond | 20.7 | 11.3
C#CC1CCC(O)C(C=O)C1 ⇌ C#CC1CCC(=O)C(C=O)C1 + [H][H]: reverse of the hydrogenation of the C=O bond | 18.4 | 8.7
C#CC1CC(Cl)C(=O)C(C=O)C1 + Cl ⇌ C#CC1CCC(=O)C(C=O)C1 + ClCl: reverse of the chlorination of a saturated carbon | 27.2 | 26.8
C#CC1CCC(=O)C(C(O)OC)C1 ⇌ C#CC1CCC(=O)C(C=O)C1 + CO: reverse of the addition of methanol to the carbonyl group | 13.8 | 0.5
C=CC1CCC(=O)C(C=O)C1 ⇌ C#CC1CCC(=O)C(C=O)C1 + [H][H]: reverse of the hydrogenation of the C#C bond to C=C | 39.8 | 31.3
C#CC1CCC(=O)C(C(O)C#N)C1 ⇌ C#CC1CCC(=O)C(C=O)C1 + C#N: reverse of the addition of hydrogen cyanide to the carbonyl group | 16.1 | 4.4
C#CC1CCC(=O)C(C)C1 + C=O ⇌ C#CC1CCC(=O)C(C=O)C1 + C: reverse of the exchange of groups with methane | -8.6 | -7.5
C#CC1CCC(=NO)C(C=O)C1 + O ⇌ C#CC1CCC(=O)C(C=O)C1 + NO: reverse of the oxime formation | 11.2 | 9.5
NCc1cc([N+](=O)[O-])ncc1C=O + O ⇌ NCc1ccncc1C=O + O[N+](=O)[O-]: reverse of the nitration of the aromatic ring with nitric acid | 27.2 | 26.2
CN + Cc1ccncc1C=O ⇌ NCc1ccncc1C=O + C: reverse of the exchange of groups with methane | -4.1 | -1.7
NCc1ccncc1C(O)O ⇌ NCc1ccncc1C=O + O: reverse of the hydration of the carbonyl group | 7.6 | -4.3
NC(Cl)c1ccncc1C=O + Cl ⇌ NCc1ccncc1C=O + ClCl: reverse of the chlorination of a saturated carbon | 31.6 | 30.9
C=O + Cc1cnccc1CN ⇌ NCc1ccncc1C=O + C: reverse of the exchange of groups with methane | -12.2 | -10.0
NCc1ccncc1CO ⇌ NCc1ccncc1C=O + [H][H]: reverse of the hydrogenation of the C=O bond | 17.7 | 8.7
NCc1c(Cl)cncc1C=O + Cl ⇌ NCc1ccncc1C=O + ClCl: reverse of the chlorination of the aromatic ring | 27.2 | 26.8
N#CC(O)c1cnccc1CN ⇌ NCc1ccncc1C=O + C#N: reverse of the addition of hydrogen cyanide to the carbonyl group | 14.3 | 2.6